# Enthalpies of homolysis (calculated, gas phase, 298.15 K, some bonds left out, ±0.02 eV)

## COOCCCC#N

bond: radicals formed; enthalpy of homolysis (eV)
- C-C: [CH2]CCOOC + [C]#N; 5.279
- C-H: COOC[CH]CC#N + [H]; 4.402
- C-H: COOCC[CH]C#N + [H]; 4.061
- C-C: [CH2]COOC + [CH2]C#N; 3.699
- C-O: CO[O] + [CH2]CCC#N; 3.033
- C-O: [CH3] + N#CCCCO[O]; 2.936
- O-O: C[O] + N#CCCC[O]; 1.695

## CSCN=Cc1ccc(Cl)cc1

- C-H: CSCN=Cc1c[c]c(Cl)cc1 + [H]; 4.961
- C-H: CSCN=Cc1[c]cc(Cl)cc1 + [H]; 4.913
- C-C: [CH]=NCSC + Clc1cc[c]cc1; 4.663
- C-H: CSCN=[C]c1ccc(Cl)cc1 + [H]; 4.285
- C-Cl: CSCN=Cc1cc[c]cc1 + [Cl]; 4.207
- C-H: [CH2]SCN=Cc1ccc(Cl)cc1 + [H]; 4.102
- C-H: CS[CH]N=Cc1ccc(Cl)cc1 + [H]; 3.269
- C-S: [CH3] + [S]CN=Cc1ccc(Cl)cc1; 3.230
- C-N: [CH2]SC + [N]=Cc1ccc(Cl)cc1; 3.021
- C-S: C[S] + [CH2]N=Cc1ccc(Cl)cc1; 2.454